# Conformers (calculated, gas phase, atoms numbered as in the SMILES, hydrogens last, from a machine-learned potential, ±0.1 kcal/mol)

## C=C[C@H](C=O)S/C=C/N

conformer,shape,relative energy (kcal/mol)
1,C1-C2-C3-C4 -130°; C2-C3-C4-O5 138°; C2-C3-S6-C7 -179°; C3-S6-C7-C8 108°; C7-C8-N9-H17 154°,0.00
2,C1-C2-C3-C4 -132°; C2-C3-C4-O5 -18°; C2-C3-S6-C7 54°; C3-S6-C7-C8 99°; C7-C8-N9-H17 -158°,0.14
3,C1-C2-C3-C4 101°; C2-C3-C4-O5 129°; C2-C3-S6-C7 -174°; C3-S6-C7-C8 110°; C7-C8-N9-H17 154°,0.63
4,C1-C2-C3-C4 -133°; C2-C3-C4-O5 -2°; C2-C3-S6-C7 -162°; C3-S6-C7-C8 -111°; C7-C8-N9-H17 156°,1.88

## C=C[C@H](C=O)S/C=C\N

conformer,shape,relative energy (kcal/mol)
1,C1-C2-C3-C4 -128°; C2-C3-C4-O5 -14°; C2-C3-S6-C7 63°; C3-S6-C7-C8 101°; C7-C8-N9-H17 159°,0.00
2,C1-C2-C3-C4 98°; C2-C3-C4-O5 121°; C2-C3-S6-C7 178°; C3-S6-C7-C8 -102°; C7-C8-N9-H17 -159°,0.55
3,C1-C2-C3-C4 -131°; C2-C3-C4-O5 -2°; C2-C3-S6-C7 -156°; C3-S6-C7-C8 71°; C7-C8-N9-H17 22°,0.70
4,C1-C2-C3-C4 -134°; C2-C3-C4-O5 -4°; C2-C3-S6-C7 -166°; C3-S6-C7-C8 -101°; C7-C8-N9-H17 -159°,0.82
5,C1-C2-C3-C4 -134°; C2-C3-C4-O5 -11°; C2-C3-S6-C7 -76°; C3-S6-C7-C8 -82°; C7-C8-N9-H17 -156°,0.85

## C/C(=C\C1CC1)[Si](C)(C)C

conformer,shape,relative energy (kcal/mol)
1,C2-C3-C4-C5 146°; C1-C2-Si7-C8 -58°,0.00
2,C2-C3-C4-C5 -71°; C1-C2-Si7-C8 -174°,1.97
3,C2-C3-C4-C5 36°; C1-C2-Si7-C8 -179°,4.06

## CC(C)[C@H](CO)C(=O)O

conformer,shape,relative energy (kcal/mol)
1,C1-C2-C4-C5 -149°; C2-C4-C5-O6 -61°; C4-C5-O6-H20 -63°; C2-C4-C7-O8 108°; C4-C7-O9-H21 179°; hydrogen bond O6-H···O8 2.11 Å,0.00
2,C1-C2-C4-C5 -178°; C2-C4-C5-O6 -47°; C4-C5-O6-H20 -57°; C2-C4-C7-O8 -111°; C4-C7-O9-H21 180°,0.19
3,C1-C2-C4-C5 178°; C2-C4-C5-O6 -179°; C4-C5-O6-H20 168°; C2-C4-C7-O8 65°; C4-C7-O9-H21 -180°,1.15
4,C1-C2-C4-C5 51°; C2-C4-C5-O6 166°; C4-C5-O6-H20 161°; C2-C4-C7-O8 92°; C4-C7-O9-H21 177°,1.52
5,C1-C2-C4-C5 55°; C2-C4-C5-O6 57°; C4-C5-O6-H20 -76°; C2-C4-C7-O8 77°; C4-C7-O9-H21 179°,1.94

## CS[C@H]1CCC[C@H](Cl)O1

conformer,shape,relative energy (kcal/mol)
1,C1-S2-C3-C4 172°; S2 on C3 equatorial; Cl8 on C7 axial,0.00
2,C1-S2-C3-C4 -60°; S2 on C3 equatorial; Cl8 on C7 axial,1.16
3,C1-S2-C3-C4 77°; S2 on C3 equatorial; Cl8 on C7 axial,3.07
4,C1-S2-C3-C4 175°,4.44
5,C1-S2-C3-C4 179°,5.81

## CS[C@H]1CCC[C@@H](Cl)O1

conformer,shape,relative energy (kcal/mol)
1,C1-S2-C3-C4 -178°; S2 on C3 axial; Cl8 on C7 axial,0.00
2,C1-S2-C3-C4 82°; S2 on C3 axial; Cl8 on C7 axial,2.00
3,C1-S2-C3-C4 -61°,2.67
4,C1-S2-C3-C4 176°,3.23
5,C1-S2-C3-C4 178°,4.65